**Computed molecules in contact (isolated molecules, best geometry found, against the relaxed molecules far apart, machine-learned potential, ±0.1 kcal/mol)**

pair                      energy gained on contact (kcal/mol)  closest contact
COCC1=CC1 with Fc1ccccc1  3.8                                  H···H 2.42 Å